Proton affinity by substituent, calculated (gas phase, 298.15 K, machine-learned potential, ±0.6 kcal/mol)

substituent,molecule,product,proton affinity (kcal/mol)
chloro,CC(=O)OCNC(=O)C(N)Cl,CC(=O)OCNC(=[OH+])C(N)Cl,213.3
acetyl,CC(=O)OCNC(=O)C(N)C(C)=O,CC(=O)OCNC(=[OH+])C(N)C(C)=O,217.0
methoxy,COC(N)C(=O)NCOC(C)=O,COC(N)C(=[OH+])NCOC(C)=O,219.6
ethynyl,C#CC(N)C(=O)NCOC(C)=O,C#CC(N)C(=[OH+])NCOC(C)=O,219.7
acetoxy,CC(=O)OCNC(=O)C(N)OC(C)=O,CC(=O)OCNC(=[OH+])C(N)OC(C)=O,219.7
4-chlorophenyl,CC(=O)OCNC(=O)C(N)c1ccc(Cl)cc1,CC(=O)OCNC(=[OH+])C(N)c1ccc(Cl)cc1,220.0
benzyl,CC(=O)OCNC(=O)C(N)Cc1ccccc1,CC(=O)OCNC(=[OH+])C(N)Cc1ccccc1,221.7
tert-butyl,CC(=O)OCNC(=O)C(N)C(C)(C)C,CC(=O)OCNC(=[OH+])C(N)C(C)(C)C,223.7